Computed heats of reaction (gas phase, 298.15 K, from a machine-learned potential, ±3 kJ/mol):

reaction: heat of reaction (kJ/mol)
NCCNC(=O)c1cccc(C=O)c1 + CN (methylamine) → CN=Cc1cccc(C(=O)NCCN)c1 + O (water): -14
NCCNC(=O)c1cccc(C=O)c1 + O[N+](=O)[O-] (nitric acid) → NCCNC(=O)c1ccc([N+](=O)[O-])c(C=O)c1 + O (water): -92
NCCNC(=O)c1cccc(C=O)c1 + [H][H] (hydrogen) → NCCNC(=O)c1cccc(CO)c1: -57
NCCNC(=O)c1cccc(C=O)c1 + C (methane) → CCNC(=O)c1cccc(C=O)c1 + CN (methylamine): 27
NCCNC(=O)c1cccc(C=O)c1 + C (methane) → C=O (formaldehyde) + Cc1cccc(C(=O)NCCN)c1: 53
NCCNC(=O)c1cccc(C=O)c1 + NO (hydroxylamine) → NCCNC(=O)c1cccc(C=NO)c1 + O (water): -44
NCCNC(=O)c1cccc(C=O)c1 + ClCl (chlorine) → NCC(Cl)NC(=O)c1cccc(C=O)c1 + Cl (hydrogen chloride): -135
NCCNC(=O)c1cccc(C=O)c1 + OO (hydrogen peroxide) → NCCNC(=O)c1cccc(C(=O)O)c1 + O (water): -364
NCCNC(=O)c1cccc(CO)c1 → NCCNC(=O)c1cccc(C=O)c1 + [H][H] (hydrogen): 57
NCCNC(=O)c1cccc(CO)c1 + ClCl (chlorine) → NC(Cl)CNC(=O)c1cccc(CO)c1 + Cl (hydrogen chloride): -144
NCCNC(=O)c1cccc(CO)c1 + O (water) → NCCN + O=C(O)c1cccc(CO)c1: 29
NCCNC(=O)c1cccc(CO)c1 + ClCl (chlorine) → NCCNC(=O)c1cccc(CO)c1Cl + Cl (hydrogen chloride): -111
NCCNC(=O)c1cccc(CO)c1 + O[N+](=O)[O-] (nitric acid) → NCCNC(=O)c1ccc([N+](=O)[O-])c(CO)c1 + O (water): -123
NCCNC(=O)c1cccc(CO)c1 + ClCl (chlorine) → NCCNC(=O)c1cc(CO)ccc1Cl + Cl (hydrogen chloride): -112
NCCNC(=O)c1cccc(CO)c1 + C (methane) → CCNC(=O)c1cccc(CO)c1 + CN (methylamine): 27
NCCNC(=O)c1cccc(CO)c1 + O[N+](=O)[O-] (nitric acid) → NCCNC(=O)c1cc(CO)ccc1[N+](=O)[O-] + O (water): -108
NCCNC(=O)c1cccc(F)c1 + ClCl (chlorine) → NCC(Cl)NC(=O)c1cccc(F)c1 + Cl (hydrogen chloride): -137
NCCNC(=O)c1cccc(F)c1 + ClCl (chlorine) → NCCNC(=O)c1cc(F)ccc1Cl + Cl (hydrogen chloride): -108
NCCNC(=O)c1cccc(F)c1 + C (methane) → CCN (ethylamine) + CNC(=O)c1cccc(F)c1: 28
NCCNC(=O)c1cccc(F)c1 + O[N+](=O)[O-] (nitric acid) → NCCNC(=O)c1ccc([N+](=O)[O-])c(F)c1 + O (water): -94
NCCNC(=O)c1cccc(F)c1 + C (methane) → CCNC(=O)c1cccc(F)c1 + CN (methylamine): 28
NCCNC(=O)c1cccc(F)c1 + ClCl (chlorine) → NC(Cl)CNC(=O)c1cccc(F)c1 + Cl (hydrogen chloride): -145
NCCNC(=O)c1cccc(F)c1 + O[N+](=O)[O-] (nitric acid) → NCCNC(=O)c1cc(F)ccc1[N+](=O)[O-] + O (water): -104
NCCNC(=O)c1cccc(F)c1 + ClCl (chlorine) → NCCNC(=O)c1ccc(Cl)c(F)c1 + Cl (hydrogen chloride): -110
NCCNC(=O)c1cccc(N)c1 + C (methane) → CCN (ethylamine) + CNC(=O)c1cccc(N)c1: 27
NCCNC(=O)c1cccc(N)c1 + ClCl (chlorine) → NCC(Cl)NC(=O)c1cccc(N)c1 + Cl (hydrogen chloride): -136
NCCNC(=O)c1cccc(N)c1 + O[N+](=O)[O-] (nitric acid) → NCCNC(=O)c1cccc(N)c1[N+](=O)[O-] + O (water): -109
NCCNC(=O)c1cccc(N)c1 + ClCl (chlorine) → NCCNC(=O)c1ccc(Cl)c(N)c1 + Cl (hydrogen chloride): -128
NCCNC(=O)c1cccc(N)c1 + ClCl (chlorine) → Nc1cccc(C(=O)NCC(N)Cl)c1 + Cl (hydrogen chloride): -145
NCCNC(=O)c1cccc(N)c1 + C (methane) → CCNC(=O)c1cccc(N)c1 + CN (methylamine): 26
NCCNC(=O)c1cccc(N)c1 + ClCl (chlorine) → NCCNC(=O)c1cc(N)cc(Cl)c1 + Cl (hydrogen chloride): -120
NCCNC(=O)c1cccc(N)c1 + O[N+](=O)[O-] (nitric acid) → NCCNC(=O)c1cc(N)ccc1[N+](=O)[O-] + O (water): -114
NCCNC(=O)c1cccc(S)c1 + ClCl (chlorine) → NCCNC(=O)c1cc(S)ccc1Cl + Cl (hydrogen chloride): -111
NCCNC(=O)c1cccc(S)c1 + O (water) → NCCN + O=C(O)c1cccc(S)c1: 29
NCCNC(=O)c1cccc(S)c1 + ClCl (chlorine) → NCCNC(=O)c1cccc(S)c1Cl + Cl (hydrogen chloride): -108
NCCNC(=O)c1cccc(S)c1 + C (methane) → CCN (ethylamine) + CNC(=O)c1cccc(S)c1: 27
NCCNC(=O)c1cccc(S)c1 + C (methane) → Cc1cccc(S)c1 + NCCNC=O: 35
NCCNC(=O)c1cccc(S)c1 + O[N+](=O)[O-] (nitric acid) → NCCNC(=O)c1cc(S)cc([N+](=O)[O-])c1 + O (water): -124
NCCNC(=O)c1cccc(S)c1 + ClCl (chlorine) → NCC(Cl)NC(=O)c1cccc(S)c1 + Cl (hydrogen chloride): -138
NCCNC(=O)c1cccc(S)c1 + O[N+](=O)[O-] (nitric acid) → NCCNC(=O)c1ccc([N+](=O)[O-])c(S)c1 + O (water): -106
NCNC(=O)c1cccc(-c2ccccc2)c1 + O[N+](=O)[O-] (nitric acid) → NCNC(=O)c1cc(-c2ccccc2)ccc1[N+](=O)[O-] + O (water): -103
NCNC(=O)c1cccc(-c2ccccc2)c1 + O[N+](=O)[O-] (nitric acid) → NCNC(=O)c1ccc([N+](=O)[O-])c(-c2ccccc2)c1 + O (water): -105
NCNC(=O)c1cccc(-c2ccccc2)c1 + ClCl (chlorine) → NC(Cl)NC(=O)c1cccc(-c2ccccc2)c1 + Cl (hydrogen chloride): -130
NCNC(=O)c1cccc(-c2ccccc2)c1 + O (water) → NCN + O=C(O)c1cccc(-c2ccccc2)c1: 25
NCNC(=O)c1cccc(-c2ccccc2)c1 + ClCl (chlorine) → NCNC(=O)c1ccc(Cl)c(-c2ccccc2)c1 + Cl (hydrogen chloride): -115
NCNC(=O)c1cccc(-c2ccccc2)c1 + ClCl (chlorine) → NCNC(=O)c1cccc(-c2ccccc2)c1Cl + Cl (hydrogen chloride): -102
NCNC(=O)c1cccc(-c2ccccc2)c1 + C (methane) → Cc1cccc(-c2ccccc2)c1 + NCNC=O: 37